Electron affinities of radicals, computed (isolated molecules, 298.15 K, ±0.5 kcal/mol)

radical,anion,electron affinity (kcal/mol)
[C]#Cc1ccccc1C1CC1,[C-]#Cc1ccccc1C1CC1,73.2
[C]#Cc1ccccc1C=C,[C-]#Cc1ccccc1C=C,75.4